Calculated positions (Å), a relaxed molecule. Atoms in the order of the SMILES, hydrogens last

NC/C(CCO)=N/O

atom x y z
N1 -2.030 -0.038 -0.134
C2 -1.186 1.119 0.193
C3 0.197 0.636 0.532
C4 1.162 0.229 -0.541
C5 0.971 -1.216 -1.014
O6 -0.171 -1.390 -1.819
N7 0.424 0.566 1.790
O8 1.698 0.045 2.067
H9 -2.221 -0.561 0.711
H10 -2.922 0.266 -0.503
H11 -1.140 1.759 -0.688
H12 -1.566 1.704 1.031
H13 2.174 0.342 -0.157
H14 1.037 0.884 -1.404
H15 1.825 -1.497 -1.627
H16 0.955 -1.880 -0.143
H17 -0.937 -1.067 -1.316
H18 1.731 0.099 3.024